**Reaction energies, calculated (gas phase, 298.15 K, machine-learned potential, ±0.7 kcal/mol)**

reaction	ΔH (kcal/mol)
CC(C)(C)C(C[SiH3])=NO + methane, C = CC(C)(C)C=NO + CC[SiH3]	8.6
CC(C)(C)C(C[SiH3])=NO + hydrogen, [H][H] = CC(C)(C)C(C[SiH3])NO	-9.4
CC(C)(C)C(C[SiH3])=NO + chlorine, ClCl = CC(C)(C)C(=NO)C([SiH3])Cl + hydrogen chloride, Cl	-23.2
CC(C)(C)C(C[SiH3])=NO + methane, C = CC(=NO)C(C)(C)C + C[SiH3]	1.6
CC(C)(C)C(C[SiH3])=NO + chlorine, ClCl = CC(C)(CCl)C(C[SiH3])=NO + hydrogen chloride, Cl	-28.3
NNc1csnn1 + chlorine, ClCl = NNc1nnsc1Cl + hydrogen chloride, Cl	-23.2
NNc1csnn1 + nitric acid, O[N+](=O)[O-] = NNc1nnsc1[N+](=O)[O-] + water, O	-24.8
CC(=O)OCC=CCN(C)C + water, O = acetic acid, CC(=O)O + CN(C)CC=CCO	2.7
CC(=O)OCC=CCN(C)C + chlorine, ClCl = CC(=O)OC(Cl)C=CCN(C)C + hydrogen chloride, Cl	-28.8
CC(=O)OCC=CCN(C)C + bromine, BrBr = CC(=O)OCC(Br)C(Br)CN(C)C	-28.8
CC(=O)OCC=CCN(C)C + hydrogen, [H][H] = CC(=O)OCCCCN(C)C	-29.2
CC(=O)OCC=CCN(C)C + hydrogen bromide, Br = CC(=O)OCCC(Br)CN(C)C	-17.2
CC(=O)OCC=CCN(C)C + hydrogen bromide, Br = CC(=O)OCC(Br)CCN(C)C	-18.1
CC(=O)OCC=CCN(C)C + 1,3-butadiene, C=CC=C = CC(=O)OCC1CC=CCC1CN(C)C	-39.6
CC(=O)OCC=CCN(C)C + water, O = CC(=O)OCCC(O)CN(C)C	-12.6
NCC(N)C(=O)NC[N+](=O)[O-] + methane, C = CC(N)CN + O=CNC[N+](=O)[O-]	13.8
NCC(N)C(=O)NC[N+](=O)[O-] + 3 hydrogen, [H][H] = NCNC(=O)C(N)CN + 2 water, O	-103.0
NCC(N)C(=O)NC[N+](=O)[O-] + methane, C = CC(=O)NC[N+](=O)[O-] + NCCN	10.1
NCC(N)C(=O)NC[N+](=O)[O-] + chlorine, ClCl = NCC(N)C(=O)NC(Cl)[N+](=O)[O-] + hydrogen chloride, Cl	-21.5
NCC(N)C(=O)NC[N+](=O)[O-] + chlorine, ClCl = NCC(N)(Cl)C(=O)NC[N+](=O)[O-] + hydrogen chloride, Cl	-29.9
NCC(N)C(=O)NC[N+](=O)[O-] + water, O = NCC(N)C(=O)O + NC[N+](=O)[O-]	6.9